Bonds broken and formed, calculated (isolated molecules, 298.15 K, bond dissociation enthalpies in kJ/mol, from a machine-learned potential, ±1.9 kJ/mol)

OCC1CN1Cl + chloromethane, CCl -> methane, C + OC(Cl)C1CN1Cl: ΔH -37.2 kJ/mol
  broken: H-C in OCC1CN1Cl 389.2, C-Cl in chloromethane, CCl 349.7
  formed: H-C in methane, C 438.0, C-Cl in OC(Cl)C1CN1Cl 338.1